**Calculated bond lengths and angles of O=NOCBr (isolated molecules, atoms numbered as in the SMILES, hydrogens last)**

{"bond": "O1=N2", "length_angstrom": 1.159}
{"bond": "N2-O3", "length_angstrom": 1.469}
{"bond": "O3-C4", "length_angstrom": 1.391}
{"bond": "C4-Br5", "length_angstrom": 1.949}

{"angle": "O1-N2-O3", "value_degrees": 110.3}
{"angle": "N2-O3-C4", "value_degrees": 108.4}
{"angle": "O3-C4-Br5", "value_degrees": 111.8}